Effects of one substituent (calculated, isolated molecules, 298.15 K, ±0.6 kcal/mol):

Bond dissociation enthalpy:

{"substituent": "amino", "molecule": "CS(=O)(=O)c1cccc(S(=O)(=O)NCN)c1", "product": "CS(=O)(=O)c1c[c]ccc1 + NCN[S](=O)=O", "bond_dissociation_enthalpy_kcal_per_mol": 82.9}
{"substituent": "methyl", "molecule": "CCNS(=O)(=O)c1cccc(S(C)(=O)=O)c1", "product": "CCN[S](=O)=O + CS(=O)(=O)c1c[c]ccc1", "bond_dissociation_enthalpy_kcal_per_mol": 84.4}
{"substituent": "vinyl", "molecule": "C=CCNS(=O)(=O)c1cccc(S(C)(=O)=O)c1", "product": "C=CCN[S](=O)=O + CS(=O)(=O)c1c[c]ccc1", "bond_dissociation_enthalpy_kcal_per_mol": 84.4}
{"substituent": "methylthio", "molecule": "CSCNS(=O)(=O)c1cccc(S(C)(=O)=O)c1", "product": "CSCN[S](=O)=O + CS(=O)(=O)c1c[c]ccc1", "bond_dissociation_enthalpy_kcal_per_mol": 84.8}
{"substituent": "ethyl", "molecule": "CCCNS(=O)(=O)c1cccc(S(C)(=O)=O)c1", "product": "CCCN[S](=O)=O + CS(=O)(=O)c1c[c]ccc1", "bond_dissociation_enthalpy_kcal_per_mol": 84.9}
{"substituent": "hydroxymethyl", "molecule": "CS(=O)(=O)c1cccc(S(=O)(=O)NCCO)c1", "product": "CS(=O)(=O)c1c[c]ccc1 + O=[S](=O)NCCO", "bond_dissociation_enthalpy_kcal_per_mol": 85.0}
{"substituent": "fluoro", "molecule": "CS(=O)(=O)c1cccc(S(=O)(=O)NCF)c1", "product": "CS(=O)(=O)c1c[c]ccc1 + O=[S](=O)NCF", "bond_dissociation_enthalpy_kcal_per_mol": 85.2}
{"substituent": "methoxy", "molecule": "COCNS(=O)(=O)c1cccc(S(C)(=O)=O)c1", "product": "COCN[S](=O)=O + CS(=O)(=O)c1c[c]ccc1", "bond_dissociation_enthalpy_kcal_per_mol": 85.7}
{"substituent": "carboxy", "molecule": "CS(=O)(=O)c1cccc(S(=O)(=O)NCC(=O)O)c1", "product": "CS(=O)(=O)c1c[c]ccc1 + O=C(O)CN[S](=O)=O", "bond_dissociation_enthalpy_kcal_per_mol": 86.1}
{"substituent": "cyano", "molecule": "CS(=O)(=O)c1cccc(S(=O)(=O)NCC#N)c1", "product": "CS(=O)(=O)c1c[c]ccc1 + N#CCN[S](=O)=O", "bond_dissociation_enthalpy_kcal_per_mol": 87.0}
{"substituent": "acetyl", "molecule": "CC(=O)CNS(=O)(=O)c1cccc(S(C)(=O)=O)c1", "product": "CC(=O)CN[S](=O)=O + CS(=O)(=O)c1c[c]ccc1", "bond_dissociation_enthalpy_kcal_per_mol": 87.4}
{"substituent": "carbamoyl", "molecule": "CS(=O)(=O)c1cccc(S(=O)(=O)NCC(N)=O)c1", "product": "CS(=O)(=O)c1c[c]ccc1 + NC(=O)CN[S](=O)=O", "bond_dissociation_enthalpy_kcal_per_mol": 88.2}

Hydrolysis of the C(=O)-O bond with O:

{"substituent": "trifluoromethoxy", "molecule": "O=C(CC1CO1)OCOC(F)(F)F", "product": "O=C(O)CC1CO1 + OCOC(F)(F)F", "reaction_enthalpy_kcal_per_mol": -0.2}
{"substituent": "methoxy", "molecule": "COCOC(=O)CC1CO1", "product": "COCO + O=C(O)CC1CO1", "reaction_enthalpy_kcal_per_mol": 0.9}
{"substituent": "acetamido", "molecule": "CC(=O)NCOC(=O)CC1CO1", "product": "CC(=O)NCO + O=C(O)CC1CO1", "reaction_enthalpy_kcal_per_mol": 2.6}
{"substituent": "ethynyl", "molecule": "C#CCOC(=O)CC1CO1", "product": "C#CCO + O=C(O)CC1CO1", "reaction_enthalpy_kcal_per_mol": 3.0}
{"substituent": "allyl", "molecule": "C=CCCOC(=O)CC1CO1", "product": "C=CCCO + O=C(O)CC1CO1", "reaction_enthalpy_kcal_per_mol": 3.7}
{"substituent": "H", "molecule": "COC(=O)CC1CO1", "product": "CO + O=C(O)CC1CO1", "reaction_enthalpy_kcal_per_mol": 4.9}

Proton affinity:

{"substituent": "fluoro", "molecule": "CC(=O)CN(C)C(=O)CF", "product": "CC(=O)CN(C)C(=[OH+])CF", "proton_affinity_kcal_per_mol": 215.3}
{"substituent": "chloro", "molecule": "CC(=O)CN(C)C(=O)CCl", "product": "CC(=O)CN(C)C(=[OH+])CCl", "proton_affinity_kcal_per_mol": 215.4}
{"substituent": "methylsulfonyl", "molecule": "CC(=O)CN(C)C(=O)CS(C)(=O)=O", "product": "CC(=O)CN(C)C(=[OH+])CS(C)(=O)=O", "proton_affinity_kcal_per_mol": 216.2}
{"substituent": "hydroxy", "molecule": "CC(=O)CN(C)C(=O)CO", "product": "CC(=O)CN(C)C(=[OH+])CO", "proton_affinity_kcal_per_mol": 218.3}
{"substituent": "mercapto", "molecule": "CC(=O)CN(C)C(=O)CS", "product": "CC(=O)CN(C)C(=[OH+])CS", "proton_affinity_kcal_per_mol": 219.9}
{"substituent": "methyl", "molecule": "CCC(=O)N(C)CC(C)=O", "product": "CCC(=[OH+])N(C)CC(C)=O", "proton_affinity_kcal_per_mol": 220.0}
{"substituent": "vinyl", "molecule": "C=CCC(=O)N(C)CC(C)=O", "product": "C=CCC(=[OH+])N(C)CC(C)=O", "proton_affinity_kcal_per_mol": 222.0}
{"substituent": "acetoxy", "molecule": "CC(=O)CN(C)C(=O)COC(C)=O", "product": "CC(=O)CN(C)C(=[OH+])COC(C)=O", "proton_affinity_kcal_per_mol": 222.4}
{"substituent": "dimethylphosphino", "molecule": "CC(=O)CN(C)C(=O)CP(C)C", "product": "CC(=O)CN(C)C(=[OH+])CP(C)C", "proton_affinity_kcal_per_mol": 224.5}
{"substituent": "acetamido", "molecule": "CC(=O)CN(C)C(=O)CNC(C)=O", "product": "CC(=O)CN(C)C(=[OH+])CNC(C)=O", "proton_affinity_kcal_per_mol": 226.0}
{"substituent": "amino", "molecule": "CC(=O)CN(C)C(=O)CN", "product": "CC(=O)CN(C)C(=[OH+])CN", "proton_affinity_kcal_per_mol": 227.9}
{"substituent": "dimethylamino", "molecule": "CC(=O)CN(C)C(=O)CN(C)C", "product": "CC(=O)CN(C)C(=[OH+])CN(C)C", "proton_affinity_kcal_per_mol": 230.1}